Calculated conformers of N#CCOC(=O)[C@@H](O)C#N (isolated molecules, atoms numbered as in the SMILES, hydrogens last, machine-learned potential, ±0.1 kcal/mol):

{"conformer": "1", "shape": "C2-C3-O4-C5 79°; C3-O4-C5-O6 -2°; O4-C5-C7-O8 171°; C5-C7-O8-H14 17°; hydrogen bond O8-H···O6 2.12 Å", "delta_e_kcal_per_mol": 0.00}
{"conformer": "2", "shape": "C2-C3-O4-C5 177°; C3-O4-C5-O6 -3°; O4-C5-C7-O8 164°; C5-C7-O8-H14 26°; hydrogen bond O8-H···O6 2.17 Å", "delta_e_kcal_per_mol": 0.50}
{"conformer": "3", "shape": "C2-C3-O4-C5 -77°; C3-O4-C5-O6 -3°; O4-C5-C7-O8 167°; C5-C7-O8-H14 24°; hydrogen bond O8-H···O6 2.16 Å", "delta_e_kcal_per_mol": 0.56}
{"conformer": "4", "shape": "C2-C3-O4-C5 -79°; C3-O4-C5-O6 0°; O4-C5-C7-O8 -41°; C5-C7-O8-H14 55°", "delta_e_kcal_per_mol": 2.28}

14
N#CCOC(=O)[C@@H](O)C#N conformer 1, 0.00 kcal/mol
N -1.02 1.19 3.35
C -0.78 1.43 2.25
C -0.46 1.76 0.85
O 0.41 0.77 0.28
C -0.20 -0.35 -0.11
O -1.37 -0.59 0.01
C 0.78 -1.33 -0.75
O 0.17 -2.56 -0.96
C 1.27 -0.73 -2.01
N 1.65 -0.26 -3.00
H 0.09 2.69 0.80
H -1.38 1.83 0.28
H 1.63 -1.45 -0.08
H -0.79 -2.41 -0.90

14
N#CCOC(=O)[C@@H](O)C#N conformer 2, 0.50 kcal/mol
N -2.20 1.94 2.86
C -1.50 1.15 2.39
C -0.63 0.13 1.83
O -0.30 0.52 0.49
C 0.55 -0.31 -0.12
O 1.06 -1.27 0.38
C 0.79 0.10 -1.57
O 1.92 -0.55 -2.06
C -0.43 -0.22 -2.34
N -1.38 -0.49 -2.94
H 0.28 0.04 2.43
H -1.13 -0.84 1.82
H 0.95 1.17 -1.62
H 2.02 -1.37 -1.56

14
N#CCOC(=O)[C@@H](O)C#N conformer 3, 0.56 kcal/mol
N 0.97 -3.25 -0.49
C 1.05 -2.35 0.23
C 1.16 -1.23 1.17
O 0.10 -0.29 0.98
C 0.25 0.51 -0.09
O 1.19 0.52 -0.82
C -0.96 1.43 -0.27
O -0.66 2.43 -1.19
C -2.12 0.61 -0.69
N -3.02 -0.03 -1.01
H 2.12 -0.74 1.05
H 1.04 -1.59 2.19
H -1.20 1.88 0.69
H 0.05 2.10 -1.75

14
N#CCOC(=O)[C@@H](O)C#N conformer 4, 2.28 kcal/mol
N -1.18 2.82 -2.03
C -1.39 2.00 -1.24
C -1.66 0.97 -0.23
O -0.44 0.46 0.32
C 0.19 -0.45 -0.45
O -0.20 -0.83 -1.51
C 1.45 -0.94 0.25
O 2.17 0.07 0.88
C 1.06 -2.02 1.18
N 0.73 -2.83 1.94
H -2.23 0.17 -0.67
H -2.19 1.41 0.61
H 2.09 -1.37 -0.52
H 1.59 0.53 1.49